Computed conformers (isolated molecules, atoms numbered as in the SMILES, hydrogens last, ±0.1 kcal/mol)

**C=C[C@@H]1CO[C@@H](C(C)C)C1**

conformer,shape,ΔE (kcal/mol)
1,C1-C2-C3-C4 -121°; O5-C6-C7-C8 62°,0.00
2,C1-C2-C3-C4 -122°; O5-C6-C7-C8 -170°,0.01
3,C1-C2-C3-C4 -127°; O5-C6-C7-C8 -57°,0.38
4,C1-C2-C3-C4 14°; O5-C6-C7-C8 -58°,0.58
5,C1-C2-C3-C4 123°; O5-C6-C7-C8 -170°,1.04

**C=C[C@@H]1CO[C@H](C(C)C)C1**

conformer,shape,ΔE (kcal/mol)
1,C1-C2-C3-C4 -121°; O5-C6-C7-C8 -179°,0.00
2,C1-C2-C3-C4 -122°; O5-C6-C7-C8 -60°,0.56
3,C1-C2-C3-C4 -122°; O5-C6-C7-C8 67°,0.72
4,C1-C2-C3-C4 -9°; O5-C6-C7-C8 180°,1.23
5,C1-C2-C3-C4 122°; O5-C6-C7-C8 -60°,1.50